Tautomers, calculated (isolated molecules, 298.15 K, from a machine-learned potential, ±0.7 kcal/mol)

tautomer A                tautomer B                   ΔH (A to B) (kcal/mol)  ΔG (A to B) (kcal/mol)
NCc1ccc(Cc2ccccc2)c(O)c1  NCC1=CC(=O)C(Cc2ccccc2)C=C1  17.1                    17.3